# Computed proton affinities (gas phase, 298.15 K, ±2 kJ/mol)

## c1ccc(C2CCOCC2)cc1

{"ion_formed": "c1ccc(C2CC[OH+]CC2)cc1", "atom": "O", "proton_affinity_kj_per_mol": 829.4}

## C#CC(O)(CCC(=O)O)OC

{"ion_formed": "C#CC(O)(CCC(=O)O)[OH+]C", "atom": "O", "proton_affinity_kj_per_mol": 898.6}

## CC(C)(C)c1nc([N+](=O)[O-])cs1

{"ion_formed": "CC(C)(C)c1[nH+]c([N+](=O)[O-])cs1", "atom": "N", "proton_affinity_kj_per_mol": 885.3}